**Conformers (calculated, isolated molecules, atoms numbered as in the SMILES, hydrogens last, machine-learned potential, ±0.1 kcal/mol)**

CC(=O)O[C@H]([SiH3])C[C@@H]1CO1:

| conformer | shape | relative energy (kcal/mol) |
| --- | --- | --- |
| 1 | C1-C2-O4-C5 169°; C2-O4-C5-Si6 51°; O4-C5-C7-C8 -46°; C5-C7-C8-C9 151° | 0.00 |
| 2 | C1-C2-O4-C5 -172°; C2-O4-C5-Si6 -144°; O4-C5-C7-C8 -60°; C5-C7-C8-C9 149° | 0.69 |
| 3 | C1-C2-O4-C5 180°; C2-O4-C5-Si6 -150°; O4-C5-C7-C8 65°; C5-C7-C8-C9 145° | 0.82 |
| 4 | C1-C2-O4-C5 -179°; C2-O4-C5-Si6 -96°; O4-C5-C7-C8 66°; C5-C7-C8-C9 145° | 1.61 |
| 5 | C1-C2-O4-C5 -179°; C2-O4-C5-Si6 -135°; O4-C5-C7-C8 -64°; C5-C7-C8-C9 -90° | 1.89 |

CC(=O)O[C@H]([SiH3])CO:

| conformer | shape | relative energy (kcal/mol) |
| --- | --- | --- |
| 1 | C1-C2-O4-C5 180°; C2-O4-C5-Si6 36°; O4-C5-C7-O8 -60°; C5-C7-O8-H18 54° | 0.00 |
| 2 | C1-C2-O4-C5 176°; C2-O4-C5-Si6 -165°; O4-C5-C7-O8 -94°; C5-C7-O8-H18 44°; hydrogen bond O8-H···O3 1.92 Å | 0.15 |
| 3 | C1-C2-O4-C5 -178°; C2-O4-C5-Si6 -147°; O4-C5-C7-O8 -57°; C5-C7-O8-H18 -32°; hydrogen bond O8-H···O3 2.16 Å | 0.18 |
| 4 | C1-C2-O4-C5 -179°; C2-O4-C5-Si6 -82°; O4-C5-C7-O8 -64°; C5-C7-O8-H18 60° | 0.67 |
| 5 | C1-C2-O4-C5 180°; C2-O4-C5-Si6 -155°; O4-C5-C7-O8 75°; C5-C7-O8-H18 -177° | 1.32 |

CC(=O)O[C@H]([SiH3])CP(C)C:

| conformer | shape | relative energy (kcal/mol) |
| --- | --- | --- |
| 1 | C1-C2-O4-C5 -173°; C2-O4-C5-Si6 -137°; O4-C5-C7-P8 -59°; C5-C7-P8-C9 -74° | 0.00 |
| 2 | C1-C2-O4-C5 -179°; C2-O4-C5-Si6 -155°; O4-C5-C7-P8 65°; C5-C7-P8-C9 -81° | 1.00 |
| 3 | C1-C2-O4-C5 -178°; C2-O4-C5-Si6 -86°; O4-C5-C7-P8 -58°; C5-C7-P8-C9 -167° | 1.15 |
| 4 | C1-C2-O4-C5 172°; C2-O4-C5-Si6 39°; O4-C5-C7-P8 47°; C5-C7-P8-C9 85° | 1.26 |

CC(=O)O[C@H]([SiH3])C[S@](C)=O:

| conformer | shape | relative energy (kcal/mol) |
| --- | --- | --- |
| 1 | C1-C2-O4-C5 169°; C2-O4-C5-Si6 52°; O4-C5-C7-S8 -43°; C5-C7-S8-C9 -169° | 0.00 |
| 2 | C1-C2-O4-C5 180°; C2-O4-C5-Si6 -153°; O4-C5-C7-S8 67°; C5-C7-S8-C9 173° | 0.41 |
| 3 | C1-C2-O4-C5 -176°; C2-O4-C5-Si6 -140°; O4-C5-C7-S8 -61°; C5-C7-S8-C9 -72° | 0.88 |
| 4 | C1-C2-O4-C5 -170°; C2-O4-C5-Si6 -141°; O4-C5-C7-S8 -64°; C5-C7-S8-C9 -177° | 1.41 |
| 5 | C1-C2-O4-C5 -179°; C2-O4-C5-Si6 -86°; O4-C5-C7-S8 -89°; C5-C7-S8-C9 61° | 2.20 |

CC(=O)O[C@H]([SiH3])C[S@@](C)=O:

| conformer | shape | relative energy (kcal/mol) |
| --- | --- | --- |
| 1 | C1-C2-O4-C5 179°; C2-O4-C5-Si6 46°; O4-C5-C7-S8 -59°; C5-C7-S8-C9 -169° | 0.00 |
| 2 | C1-C2-O4-C5 169°; C2-O4-C5-Si6 32°; O4-C5-C7-S8 65°; C5-C7-S8-C9 178° | 0.97 |
| 3 | C1-C2-O4-C5 -177°; C2-O4-C5-Si6 -83°; O4-C5-C7-S8 -66°; C5-C7-S8-C9 -170° | 1.47 |
| 4 | C1-C2-O4-C5 179°; C2-O4-C5-Si6 -155°; O4-C5-C7-S8 179°; C5-C7-S8-C9 -176° | 1.66 |
| 5 | C1-C2-O4-C5 180°; C2-O4-C5-Si6 -84°; O4-C5-C7-S8 -68°; C5-C7-S8-C9 89° | 2.87 |

CC(=O)O[C@H]([SiH3])Cc1ccccc1:

| conformer | shape | relative energy (kcal/mol) |
| --- | --- | --- |
| 1 | C1-C2-O4-C5 177°; C2-O4-C5-Si6 48°; O4-C5-C7-C8 -54°; C5-C7-C8-C9 99° | 0.00 |
| 2 | C1-C2-O4-C5 -179°; C2-O4-C5-Si6 -153°; O4-C5-C7-C8 -178°; C5-C7-C8-C9 -104° | 0.33 |
| 3 | C1-C2-O4-C5 -177°; C2-O4-C5-Si6 -94°; O4-C5-C7-C8 -63°; C5-C7-C8-C9 -84° | 0.75 |
| 4 | C1-C2-O4-C5 179°; C2-O4-C5-Si6 -85°; O4-C5-C7-C8 -179°; C5-C7-C8-C9 -105° | 0.82 |
| 5 | C1-C2-O4-C5 -180°; C2-O4-C5-Si6 -90°; O4-C5-C7-C8 70°; C5-C7-C8-C9 -77° | 1.67 |